Isomers of C3H7NOS, calculated (gas phase, 298.15 K, from a machine-learned potential, ±1.2 kJ/mol)

{"isomer": "NC(=O)CCS", "delta_h_relative_to_the_lowest_isomer_listed_kj_per_mol": 0}
{"isomer": "C/N=C(\\O)CS", "delta_h_relative_to_the_lowest_isomer_listed_kj_per_mol": 87}
{"isomer": "N[C@H](C=O)CS", "delta_h_relative_to_the_lowest_isomer_listed_kj_per_mol": 97}
{"isomer": "COC(=N)CS", "delta_h_relative_to_the_lowest_isomer_listed_kj_per_mol": 98}
{"isomer": "NCSCC=O", "delta_h_relative_to_the_lowest_isomer_listed_kj_per_mol": 106}
{"isomer": "C/N=C(\\S)CO", "delta_h_relative_to_the_lowest_isomer_listed_kj_per_mol": 113}
{"isomer": "OC[C@H]1N[C@@H]1S", "delta_h_relative_to_the_lowest_isomer_listed_kj_per_mol": 182}
{"isomer": "NC[C@H]1O[C@@H]1S", "delta_h_relative_to_the_lowest_isomer_listed_kj_per_mol": 188}
{"isomer": "CC/C(S)=N/O", "delta_h_relative_to_the_lowest_isomer_listed_kj_per_mol": 192}
{"isomer": "CS/C(C)=N/O", "delta_h_relative_to_the_lowest_isomer_listed_kj_per_mol": 202}
{"isomer": "C/N=C/[S@](C)=O", "delta_h_relative_to_the_lowest_isomer_listed_kj_per_mol": 214}
{"isomer": "C[S@](=O)N1CC1", "delta_h_relative_to_the_lowest_isomer_listed_kj_per_mol": 236}